**Enthalpies of isomers, calculated (isolated molecules, 298.15 K)**

**C7H15NOS (±0.2 kcal/mol)**

| isomer | relative enthalpy (kcal/mol) |
| --- | --- |
| OCC[C@@H]1CNC[C@H](S)C1 | 0.0 |
| OCC[C@@H]1CNC[C@@H](S)C1 | 0.8 |

**C8H12N2S (±0.2 kcal/mol)**

| isomer | relative enthalpy (kcal/mol) |
| --- | --- |
| CN(C)/C=N/Cc1cccs1 | 0.0 |
| CN(C)/C=N\Cc1cccs1 | 8.0 |

**C7H15NO3S (±0.2 kcal/mol)**

| isomer | relative enthalpy (kcal/mol) |
| --- | --- |
| COCC/C(=N\C[S@@](C)=O)OC | 0.0 |
| COCC/C(=N/C[S@@](C)=O)OC | 3.1 |

**C9H12O (±0.5 kcal/mol)**

| isomer | relative enthalpy (kcal/mol) |
| --- | --- |
| C#C[C@@H]1CCC[C@@H](C=O)C1 | 0.0 |
| C#CCC/C(O)=C/C(=C)C | 19.2 |

**C12H13F3O4 (±0.3 kcal/mol)**

| isomer | relative enthalpy (kcal/mol) |
| --- | --- |
| Cc1cc(O[C@@H]2CO[C@H]2CO)cc(OC(F)(F)F)c1 | 0.0 |
| Cc1cc(O[C@@H]2CO[C@@H]2CO)cc(OC(F)(F)F)c1 | 2.1 |

**C14H13NO2 (±0.7 kcal/mol)**

| isomer | relative enthalpy (kcal/mol) |
| --- | --- |
| CC(=O)Nc1ccc2cccc(C(C)=O)c2c1 | 0.0 |
| COC(=O)c1ccc(-c2ccc(N)cc2)cc1 | 5.9 |
| Nc1ccc(C(=O)COc2ccccc2)cc1 | 26.3 |
| O=C[C@@H](Cc1ccncc1)Oc1ccccc1 | 39.2 |
| N#Cc1ccc(C(=O)CC(=O)C2CCC2)cc1 | 44.2 |
| CC(=O)O[C@@H]1C[C@@H]1/C=C/c1ccc(C#N)cc1 | 47.5 |
| C(=C/c1ccncc1)/OCOc1ccccc1 | 49.7 |
| O=[N+]([O-])c1cccc(CCc2ccccc2)c1 | 75.7 |

**C7H13NO (±0.19 kcal/mol)**

| isomer | relative enthalpy (kcal/mol) |
| --- | --- |
| C=CCC/N=C(\C)OC | 0.0 |
| C=CCC/N=C(/C)OC | 4.3 |

**C10H12O3 (±0.2 kcal/mol)**

| isomer | relative enthalpy (kcal/mol) |
| --- | --- |
| O=C(O)[C@@H]1CC[C@@H](c2ccco2)C1 | 0.0 |
| O=C(O)[C@@H]1CC[C@H](c2ccco2)C1 | 0.2 |